Enthalpies of homolysis, calculated (gas phase, 298.15 K, some bonds left out, ±1.9 kJ/mol):

CSC(N)C(=O)O

bond: radicals formed | enthalpy of homolysis (kJ/mol)
C-O: CSC(N)[C]=O + [OH] | 458.0
N-H: CSC([NH])C(=O)O + [H] | 425.3
C-H: [CH2]SC(N)C(=O)O + [H] | 395.7
C-C: CS[CH]N + O=[C]O | 343.8
C-H: CS[C](N)C(=O)O + [H] | 330.7
C-S: [CH3] + NC([S])C(=O)O | 315.7
C-N: CS[CH]C(=O)O + [NH2] | 306.5
C-S: C[S] + N[CH]C(=O)O | 224.6

CSNC(O)C(=O)O

C-O: CSNC(O)[C]=O + [OH] | 465.7
O-H: CSNC([O])C(=O)O + [H] | 457.6
C-H: [CH2]SNC(O)C(=O)O + [H] | 397.6
C-C: CSN[CH]O + O=[C]O | 363.5
N-H: CS[N]C(O)C(=O)O + [H] | 352.7
C-H: CSN[C](O)C(=O)O + [H] | 347.1
C-O: CSN[CH]C(=O)O + [OH] | 336.5
N-S: C[S] + [NH]C(O)C(=O)O | 274.6
C-S: [CH3] + O=C(O)C(O)N[S] | 260.1
C-N: CS[NH] + O=C(O)[CH]O | 226.6

N#CC(N)C(=O)O

C-O: N#CC(N)[C]=O + [OH] | 458.3
N-H: N#CC([NH])C(=O)O + [H] | 433.4
C-C: [C]#N + N[CH]C(=O)O | 393.7
C-N: N#C[CH]C(=O)O + [NH2] | 313.2
C-H: N#C[C](N)C(=O)O + [H] | 305.2
C-C: N#C[CH]N + O=[C]O | 298.7

N#CNC(CN)C(=O)O

C-N: [C]#N + [NH]C(CN)C(=O)O | 482.0
O-H: N#CNC(CN)C([O])=O + [H] | 473.5
C-O: N#CNC([C]=O)CN + [OH] | 466.9
N-H: N#CNC(C[NH])C(=O)O + [H] | 428.3
N-H: N#C[N]C(CN)C(=O)O + [H] | 406.6
C-H: N#CNC([CH]N)C(=O)O + [H] | 397.5
C-N: [CH2]C(NC#N)C(=O)O + [NH2] | 379.8
C-C: N#CN[CH]CN + O=[C]O | 364.4
C-H: N#CN[C](CN)C(=O)O + [H] | 358.0
C-N: N#C[NH] + NC[CH]C(=O)O | 312.5
C-C: N#CN[CH]C(=O)O + [CH2]N | 299.3

NC(=O)C(N)C(=O)O

N-H: [NH]C(=O)C(N)C(=O)O + [H] | 482.1
O-H: NC(=O)C(N)C([O])=O + [H] | 480.6
C-O: NC(=O)C(N)[C]=O + [OH] | 478.6
C-N: [NH2] + NC([C]=O)C(=O)O | 442.5
N-H: [NH]C(C(N)=O)C(=O)O + [H] | 424.2
C-N: NC(=O)[CH]C(=O)O + [NH2] | 347.9
C-C: N[CH]C(N)=O + O=[C]O | 327.8
C-H: N[C](C(N)=O)C(=O)O + [H] | 312.5
C-C: N[C]=O + N[CH]C(=O)O | 300.2

NC(Br)C(=O)O

O-H: NC(Br)C([O])=O + [H] | 469.8
C-O: NC(Br)[C]=O + [OH] | 461.1
N-H: [NH]C(Br)C(=O)O + [H] | 438.4
C-C: N[CH]Br + O=[C]O | 365.0
C-H: N[C](Br)C(=O)O + [H] | 357.3
C-N: [NH2] + O=C(O)[CH]Br | 355.3
C-Br: N[CH]C(=O)O + [Br] | 218.8

NC(C(=O)O)C(F)F

C-F: NC([CH]F)C(=O)O + [F] | 506.6
O-H: NC(C([O])=O)C(F)F + [H] | 469.0
C-O: NC([C]=O)C(F)F + [OH] | 462.8
C-H: NC([C](F)F)C(=O)O + [H] | 435.7
N-H: [NH]C(C(=O)O)C(F)F + [H] | 433.7
C-N: [NH2] + O=C(O)[CH]C(F)F | 354.8
C-C: N[CH]C(F)F + O=[C]O | 352.6
C-H: N[C](C(=O)O)C(F)F + [H] | 340.1
C-C: N[CH]C(=O)O + F[CH]F | 312.1

NC(C(=O)O)C1CO1

O-H: NC(C([O])=O)C1CO1 + [H] | 458.7
C-O: NC([C]=O)C1CO1 + [OH] | 455.1
C-H: NC(C(=O)O)C1[CH]O1 + [H] | 439.8
C-H: NC([C]1CO1)C(=O)O + [H] | 436.1
N-H: [NH]C(C(=O)O)C1CO1 + [H] | 425.3
C-C: N[CH]C1CO1 + O=[C]O | 342.0
C-N: [NH2] + O=C(O)[CH]C1CO1 | 333.1
C-H: N[C](C(=O)O)C1CO1 + [H] | 321.0
C-C: N[CH]C(=O)O + [CH]1CO1 | 320.0